## Calculated enthalpies of homolysis (gas phase, 298.15 K, from a machine-learned potential, ±0.6 kcal/mol)

### Oc1csc(Cc2ccccc2)n1

bond: radicals formed, enthalpy of homolysis (kcal/mol)
- C-H: Oc1csc([CH]c2ccccc2)n1 + [H] (hydrogen atom), 78.1
- O-H: [O]c1csc(Cc2ccccc2)n1 + [H] (hydrogen atom), 83.1
- C-C: [CH2]c1nc(O)cs1 + [c]1ccccc1 (phenyl radical), 87.3
- C-C: Oc1cs[c]n1 + [CH2]c1ccccc1 (benzyl radical), 92.7
- C-H: Oc1csc(Cc2c[c]ccc2)n1 + [H] (hydrogen atom), 112.6
- C-H: Oc1csc(Cc2[c]cccc2)n1 + [H] (hydrogen atom), 112.6
- C-H: Oc1csc(Cc2cc[c]cc2)n1 + [H] (hydrogen atom), 112.9
- C-O: [OH] (hydroxyl radical) + [c]1csc(Cc2ccccc2)n1, 114.8
- C-H: Oc1[c]sc(Cc2ccccc2)n1 + [H] (hydrogen atom), 119.9

### C=CCSC=Cc1ccc(Cl)cc1

- C-S: [CH2]C=C (allyl radical) + [S]C=Cc1ccc(Cl)cc1, 50.8
- C-H: C=C[CH]SC=Cc1ccc(Cl)cc1 + [H] (hydrogen atom), 82.7
- C-S: C=CC[S] + [CH]=Cc1ccc(Cl)cc1, 87.4
- C-C: [CH]=C (vinyl radical) + [CH2]SC=Cc1ccc(Cl)cc1, 94.2
- C-Cl: C=CCSC=Cc1cc[c]cc1 + [Cl] (chlorine atom), 97.3
- C-H: C=CCS[C]=Cc1ccc(Cl)cc1 + [H] (hydrogen atom), 102.7
- C-H: C=CCSC=[C]c1ccc(Cl)cc1 + [H] (hydrogen atom), 104.1
- C-H: C=[C]CSC=Cc1ccc(Cl)cc1 + [H] (hydrogen atom), 108.1
- C-H: [CH]=CCSC=Cc1ccc(Cl)cc1 + [H] (hydrogen atom), 111.5
- C-H: C=CCSC=Cc1[c]cc(Cl)cc1 + [H] (hydrogen atom), 113.1
- C-H: C=CCSC=Cc1c[c]c(Cl)cc1 + [H] (hydrogen atom), 114.4
- C-C: [CH]=CSCC=C + Clc1cc[c]cc1, 117.8

### N#CCC1CCC(Cl)C1

- C-C: [CH2]C#N + ClC1C[CH]CC1, 81.1
- C-Cl: N#CCC1C[CH]CC1 + [Cl] (chlorine atom), 83.5
- C-H: N#C[CH]C1CCC(Cl)C1 + [H] (hydrogen atom), 93.5
- C-H: N#CCC1CC[C](Cl)C1 + [H] (hydrogen atom), 96.0
- C-H: N#CCC1C[CH]C(Cl)C1 + [H] (hydrogen atom), 96.2
- C-H: N#CCC1[CH]C(Cl)CC1 + [H] (hydrogen atom), 96.9
- C-H: N#CC[C]1CCC(Cl)C1 + [H] (hydrogen atom), 97.0
- C-H: N#CCC1[CH]CC(Cl)C1 + [H] (hydrogen atom), 97.6
- C-C: [C]#N + [CH2]C1CCC(Cl)C1, 122.3

### COc1ccc(C(=O)C(=O)F)cc1

- C-O: [CH3] (methyl radical) + [O]c1ccc(C(=O)C(=O)F)cc1, 68.4
- C-C: COc1ccc([C]=O)cc1 + O=[C]F, 80.4
- C-H: [CH2]Oc1ccc(C(=O)C(=O)F)cc1 + [H] (hydrogen atom), 98.6
- C-C: COc1cc[c]cc1 + O=[C]C(=O)F, 102.4
- C-O: C[O] (methoxy radical) + O=C(F)C(=O)c1cc[c]cc1, 104.0
- C-H: COc1c[c]c(C(=O)C(=O)F)cc1 + [H] (hydrogen atom), 112.6
- C-H: COc1[c]cc(C(=O)C(=O)F)cc1 + [H] (hydrogen atom), 113.1
- C-F: COc1ccc(C(=O)[C]=O)cc1 + [F] (fluorine atom), 114.6

### CSc1nc2ccc(O)cc2[nH]1

- C-S: [CH3] (methyl radical) + Oc1ccc2nc([S])[nH]c2c1, 65.7
- O-H: CSc1nc2ccc([O])cc2[nH]1 + [H] (hydrogen atom), 82.9
- N-H: CSC1=Nc2ccc(O)cc2[N]1 + [H] (hydrogen atom), 89.9
- C-S: C[S] + Oc1ccc2n[c][nH]c2c1, 92.1
- C-H: [CH2]Sc1nc2ccc(O)cc2[nH]1 + [H] (hydrogen atom), 95.9
- C-O: CSc1nc2cc[c]cc2[nH]1 + [OH] (hydroxyl radical), 110.9
- C-H: CSc1nc2c[c]c(O)cc2[nH]1 + [H] (hydrogen atom), 113.6
- C-H: CSc1nc2[c]cc(O)cc2[nH]1 + [H] (hydrogen atom), 114.6
- C-H: CSc1nc2ccc(O)[c]c2[nH]1 + [H] (hydrogen atom), 114.7

### C=CCC(=N)Cc1ccccc1

- C-C: [CH2]C=C (allyl radical) + N=[C]Cc1ccccc1, 75.4
- C-C: C=CC[C]=N + [CH2]c1ccccc1 (benzyl radical), 77.9
- C-H: C=C[CH]C(=N)Cc1ccccc1 + [H] (hydrogen atom), 84.4
- C-H: C=CCC(=N)[CH]c1ccccc1 + [H] (hydrogen atom), 86.0
- N-H: C=CCC(=[N])Cc1ccccc1 + [H] (hydrogen atom), 90.2
- C-C: [CH]=C (vinyl radical) + [CH2]C(=N)Cc1ccccc1, 92.3
- C-C: [CH2]C(=N)CC=C + [c]1ccccc1 (phenyl radical), 94.7
- C-H: C=[C]CC(=N)Cc1ccccc1 + [H] (hydrogen atom), 108.3
- C-H: [CH]=CCC(=N)Cc1ccccc1 + [H] (hydrogen atom), 111.3
- C-H: C=CCC(=N)Cc1c[c]ccc1 + [H] (hydrogen atom), 112.5
- C-H: C=CCC(=N)Cc1[c]cccc1 + [H] (hydrogen atom), 112.6
- C-H: C=CCC(=N)Cc1cc[c]cc1 + [H] (hydrogen atom), 112.9